Conformers (calculated, isolated molecules, atoms numbered as in the SMILES, hydrogens last, from a machine-learned potential, ±0.1 kcal/mol)

C[C@@H](c1cnccn1)[C@]12CCCC[C@H]1C[C@@H](C(=O)O)C2:

conformer: shape | ΔE (kcal/mol)
1: C1-C2-C3-C4 -134°; C1-C2-C9-C10 171°; C15-C16-C17-O18 90°; C16-C17-O19-H40 176°; C2 on C9 axial; C20 on C9 equatorial; C15 on C14 axial | 0.00
2: C1-C2-C3-C4 45°; C1-C2-C9-C10 171°; C15-C16-C17-O18 14°; C16-C17-O19-H40 -178°; C2 on C9 axial; C20 on C9 equatorial; C15 on C14 axial | 0.46
3: C1-C2-C3-C4 50°; C1-C2-C9-C10 174°; C15-C16-C17-O18 14°; C16-C17-O19-H40 -178°; C2 on C9 axial; C20 on C9 equatorial; C15 on C14 axial | 0.49
4: C1-C2-C3-C4 -132°; C1-C2-C9-C10 68°; C15-C16-C17-O18 84°; C16-C17-O19-H40 177° | 2.33
5: C1-C2-C3-C4 -134°; C1-C2-C9-C10 -50°; C15-C16-C17-O18 103°; C16-C17-O19-H40 177°; C2 on C9 axial; C20 on C9 equatorial; C15 on C14 axial | 2.44

C[C@@H](c1cnccn1)[C@@]12CCNC[C@@H]1CCC[C@H]2S(C)(=O)=O:

1: C1-C2-C3-C4 61°; C1-C2-C9-C10 -46°; C17-C18-S19-C20 -79°; C2 on C9 equatorial; C18 on C9 axial; C15 on C14 equatorial; C2 on C9 axial; C10 on C9 equatorial; C13 on C14 axial; S19 on C18 equatorial | 0.00
2: C1-C2-C3-C4 -121°; C1-C2-C9-C10 -175°; C17-C18-S19-C20 48°; C2 on C9 equatorial; C18 on C9 axial; C15 on C14 equatorial; C2 on C9 axial; C10 on C9 equatorial; C13 on C14 axial; S19 on C18 equatorial | 2.18
3: C1-C2-C3-C4 -119°; C1-C2-C9-C10 56°; C17-C18-S19-C20 41°; C2 on C9 equatorial; C18 on C9 axial; C15 on C14 equatorial; C2 on C9 axial; C10 on C9 equatorial; C13 on C14 axial; S19 on C18 equatorial | 2.37
4: C1-C2-C3-C4 14°; C1-C2-C9-C10 61°; C17-C18-S19-C20 -33°; C2 on C9 axial; C18 on C9 equatorial; C15 on C14 axial; C2 on C9 equatorial; C10 on C9 axial; C13 on C14 equatorial; S19 on C18 axial | 3.16
5: C1-C2-C3-C4 -137°; C1-C2-C9-C10 -162°; C17-C18-S19-C20 -70° | 3.21

C[C@@H](c1cnccn1)[C@@]12CCNC[C@H]1CCC[C@@H]2S(C)(=O)=O:

1: C1-C2-C3-C4 -116°; C1-C2-C9-C10 64°; C17-C18-S19-C20 64° | 0.00
2: C1-C2-C3-C4 -133°; C1-C2-C9-C10 45°; C17-C18-S19-C20 155°; C2 on C9 axial; C18 on C9 equatorial; C15 on C14 equatorial; C2 on C9 axial; C10 on C9 equatorial; C13 on C14 equatorial; S19 on C18 axial | 1.22
3: C1-C2-C3-C4 -115°; C1-C2-C9-C10 65°; C17-C18-S19-C20 -54° | 1.40
4: C1-C2-C3-C4 36°; C1-C2-C9-C10 46°; C17-C18-S19-C20 45°; C2 on C9 axial; C18 on C9 equatorial; C15 on C14 equatorial; C2 on C9 axial; C10 on C9 equatorial; C13 on C14 equatorial; S19 on C18 axial | 1.74
5: C1-C2-C3-C4 38°; C1-C2-C9-C10 52°; C17-C18-S19-C20 -60° | 2.60

C[C@@H](c1cnccn1)[C@]12CCNC[C@@H]1CCC[C@H]2S(C)(=O)=O:

1: C1-C2-C3-C4 -136°; C1-C2-C9-C10 168°; C17-C18-S19-C20 -66° | 0.00
2: C1-C2-C3-C4 34°; C1-C2-C9-C10 166°; C17-C18-S19-C20 -65° | 1.96
3: C1-C2-C3-C4 -113°; C1-C2-C9-C10 -173°; C17-C18-S19-C20 -168° | 3.15
4: C1-C2-C3-C4 -131°; C1-C2-C9-C10 -72°; C17-C18-S19-C20 -34° | 3.35
5: C1-C2-C3-C4 -134°; C1-C2-C9-C10 169°; C17-C18-S19-C20 -76° | 3.38

C[C@@H](c1cnccn1)[C@@H]1CCCc2ccccc21:

1: C1-C2-C3-C4 -112°; C1-C2-C9-C10 -175° | 0.00
2: C1-C2-C3-C4 -153°; C1-C2-C9-C10 -70° | 0.13
3: C1-C2-C3-C4 62°; C1-C2-C9-C10 -177° | 0.89
4: C1-C2-C3-C4 4°; C1-C2-C9-C10 80° | 1.57
5: C1-C2-C3-C4 -111°; C1-C2-C9-C10 177° | 1.91

C[C@@H](c1cnccn1)[C@@H]1CSC[C@@H]2N[C@H]3CCC[C@@H]3C[C@H]12:

1: C1-C2-C3-C4 -115°; C1-C2-C9-C10 177°; C2 on C9 equatorial; N14 on C13 equatorial; C20 on C21 axial; C12 on C13 axial; C16 on C15 equatorial; C18 on C19 equatorial; C9 on C21 equatorial | 0.00
2: C1-C2-C3-C4 -116°; C1-C2-C9-C10 177°; C2 on C9 equatorial; N14 on C13 equatorial; C20 on C21 axial; C12 on C13 axial; C16 on C15 equatorial; C18 on C19 equatorial; C9 on C21 equatorial | 0.57
3: C1-C2-C3-C4 -112°; C1-C2-C9-C10 -65°; C2 on C9 equatorial; N14 on C13 equatorial; C20 on C21 axial; C12 on C13 axial; C16 on C15 equatorial; C18 on C19 equatorial; C9 on C21 equatorial | 3.14
4: C1-C2-C3-C4 19°; C1-C2-C9-C10 45°; C2 on C9 equatorial; N14 on C13 equatorial; C20 on C21 axial; C12 on C13 axial; C16 on C15 equatorial; C18 on C19 equatorial; C9 on C21 equatorial | 3.38
5: C1-C2-C3-C4 -114°; C1-C2-C9-C10 -179° | 6.49